**Geometry and vibrations (calculated, gas phase, Å, at the energy minimum)**

CCC(C)(C)CF, C6H13F:

20
CCC(C)(C)CF C6H13F
H -0.482 2.240 -0.634
H -2.436 0.066 0.232
F -1.199 0.868 -1.912
C 1.255 -1.458 -0.966
H -1.831 1.377 1.252
H 1.338 -0.883 -1.888
H 2.119 -1.229 -0.344
C -1.635 0.359 0.909
C -0.057 -1.178 -0.244
H 1.317 -2.511 -1.236
H 1.799 0.737 0.714
H 0.609 1.716 1.570
C -0.249 1.225 -0.960
H 0.866 0.036 2.037
H 0.721 1.223 -1.456
H -1.661 -0.300 1.777
C 0.817 0.716 1.186
C -0.276 0.269 0.218
H -0.889 -1.455 -0.894
H -0.126 -1.818 0.639

Vibrational wavenumbers, cm⁻¹: 49, 136, 210, 218, 244, 273, 292, 337, 356, 393, 478, 527, 737, 788, 900, 936, 958, 986, 1013, 1030, 1065, 1091, 1106, 1228, 1246, 1285, 1314, 1341, 1384, 1402, 1412, 1419, 1431, 1486, 1494, 1498, 1508, 1511, 1513, 1525, 1526, 3029, 3030, 3032, 3043, 3050, 3077, 3100, 3101, 3107, 3111, 3117, 3121, 3122
Zero-point energy: 4.940 eV
Entropy at 298.15 K (vibrations below 60 cm^-1 counted as 60): 377.0 J/(mol K)
Rotational constants (GHz): 2.677, 2.327, 1.759

C=C(C)[C@@H]1CC[C@H](C)CC1, C10H18:

28
C=C(C)[C@@H]1CC[C@H](C)CC1 C10H18
C 0.593 -1.724 0.862
H 0.818 2.110 0.053
C 1.966 0.302 0.329
H -1.477 1.615 -1.843
H -2.448 0.199 -1.479
C 0.706 1.038 -0.119
H 2.812 -1.286 -1.785
C -1.781 1.276 0.261
H 0.713 -1.586 1.941
H 0.564 0.905 -1.194
C -2.240 1.224 -1.168
C -0.527 0.523 0.630
C 1.890 -1.627 -1.313
H -1.533 -1.357 0.970
H 1.844 -2.712 -1.409
C -0.668 -0.988 0.416
H -3.146 1.810 -1.304
H -2.132 2.005 2.210
C -2.460 1.967 1.179
H 2.833 0.673 -0.220
H 1.057 -1.211 -1.879
C 1.852 -1.215 0.156
H 2.141 0.523 1.386
H -0.861 -1.191 -0.640
H 0.481 -2.797 0.692
H -3.360 2.511 0.923
H -0.353 0.687 1.699
H 2.717 -1.673 0.644

Vibrational wavenumbers, cm⁻¹: 20, 83, 165, 191, 205, 214, 241, 285, 358, 370, 390, 460, 486, 510, 538, 632, 731, 777, 798, 804, 892, 899, 911, 949, 971, 984, 994, 1009, 1024, 1063, 1068, 1081, 1097, 1108, 1170, 1199, 1213, 1256, 1293, 1319, 1326, 1329, 1358, 1374, 1375, 1382, 1387, 1401, 1416, 1420, 1456, 1485, 1489, 1490, 1495, 1503, 1507, 1513, 1516, 1698, 3004, 3014, 3016, 3031, 3032, 3032, 3036, 3039, 3063, 3066, 3077, 3081, 3097, 3105, 3114, 3126, 3137, 3224
Zero-point energy: 7.065 eV
Entropy at 298.15 K (vibrations below 60 cm^-1 counted as 60): 417.8 J/(mol K)
Rotational constants (GHz): 2.465, 0.789, 0.786

CP(C)c1ccnc(Br)c1, C7H9BrNP:

19
CP(C)c1ccnc(Br)c1 C7H9BrNP
N 2.083 -2.103 1.035
H -1.722 2.935 -0.116
C 2.031 -0.836 1.378
C -1.404 0.527 -1.896
C -0.976 2.243 0.272
C -0.092 -0.448 0.357
H -0.418 0.862 -2.217
H -0.017 2.454 -0.202
C -0.059 -1.801 -0.007
H 1.084 -3.617 0.067
H -2.164 1.184 -2.317
C 0.991 0.043 1.077
H 1.050 1.070 1.403
Br 3.507 -0.164 2.363
H -0.896 2.411 1.345
C 1.034 -2.573 0.342
H -1.582 -0.478 -2.275
H -0.880 -2.251 -0.548
P -1.570 0.542 -0.063

Vibrational wavenumbers, cm⁻¹: 29, 108, 115, 161, 198, 224, 243, 260, 284, 315, 348, 401, 437, 570, 679, 698, 733, 741, 773, 830, 843, 885, 897, 924, 969, 989, 1000, 1109, 1132, 1162, 1249, 1306, 1318, 1333, 1387, 1468, 1468, 1478, 1483, 1491, 1567, 1615, 3030, 3034, 3120, 3124, 3130, 3134, 3178, 3195, 3223
Zero-point energy: 3.930 eV
Entropy at 298.15 K (vibrations below 60 cm^-1 counted as 60): 434.6 J/(mol K)
Rotational constants (GHz): 1.623, 0.400, 0.335

COC/C=C/C(=O)CC#N, C7H9NO2:

19
COC/C=C/C(=O)CC#N C7H9NO2
H 1.967 1.377 1.058
H -1.241 -3.891 -0.878
N -2.835 -2.268 1.324
O 0.094 1.916 0.381
C 0.026 -0.728 -0.333
C 1.347 1.334 0.152
H 2.102 -0.625 -0.507
C -1.388 -2.819 -0.784
C 1.194 -0.086 -0.261
H -0.792 3.629 0.976
H 0.731 3.867 0.092
C 0.213 3.248 0.830
O 0.962 -2.778 -1.087
H -1.915 -2.464 -1.672
H 0.759 3.296 1.776
H 1.893 1.882 -0.629
C -2.205 -2.519 0.388
C -0.013 -2.145 -0.748
H -0.898 -0.227 -0.079

Vibrational wavenumbers, cm⁻¹: 32, 50, 75, 87, 123, 165, 221, 238, 252, 312, 351, 395, 476, 553, 620, 681, 795, 889, 943, 954, 973, 997, 1050, 1070, 1154, 1176, 1189, 1226, 1245, 1269, 1299, 1315, 1342, 1423, 1455, 1480, 1500, 1502, 1519, 1692, 1759, 2300, 2964, 2988, 3001, 3060, 3060, 3138, 3150, 3170, 3204
Zero-point energy: 4.084 eV
Entropy at 298.15 K (vibrations below 60 cm^-1 counted as 60): 442.7 J/(mol K)
Rotational constants (GHz): 1.974, 0.668, 0.517

COC/C=C\C(=O)CC#N, C7H9NO2:

19
COC/C=C\C(=O)CC#N C7H9NO2
C 2.175 1.519 -1.759
C -1.937 -2.560 1.863
H -0.302 2.187 -0.861
O 1.638 -0.464 -0.582
N 2.050 4.057 -1.144
C -0.800 -0.911 0.681
H -2.892 -2.765 2.336
C -0.964 0.474 0.155
H -1.139 -2.641 2.607
H -0.576 -1.611 -0.132
H -1.757 -3.299 1.076
H -1.921 0.928 0.381
H 1.874 1.394 -2.801
O -2.003 -1.257 1.329
H 3.191 1.148 -1.654
H 0.049 -0.963 1.373
C 2.118 2.939 -1.426
C 1.258 0.644 -0.898
C -0.063 1.181 -0.544

Vibrational wavenumbers, cm⁻¹: 21, 40, 97, 103, 126, 147, 239, 256, 303, 334, 351, 449, 471, 505, 604, 691, 748, 851, 946, 972, 977, 1008, 1052, 1063, 1162, 1177, 1189, 1219, 1234, 1254, 1256, 1302, 1376, 1452, 1456, 1475, 1488, 1501, 1517, 1669, 1744, 2300, 2991, 3000, 3020, 3056, 3062, 3136, 3147, 3175, 3199
Zero-point energy: 4.086 eV
Entropy at 298.15 K (vibrations below 60 cm^-1 counted as 60): 435.6 J/(mol K)
Rotational constants (GHz): 3.924, 0.518, 0.471

COc1ccc([C@H](CN)C[SiH3])cc1, C10H17NOSi:

30
COc1ccc([C@H](CN)C[SiH3])cc1 C10H17NOSi
C -1.014 0.070 1.626
H -0.892 0.961 2.247
H -0.846 -2.049 1.919
C 0.924 -0.702 -1.577
H -3.139 -0.068 1.992
C -0.031 0.178 0.482
H 1.815 -0.479 -4.189
O 2.703 0.578 -2.640
H -2.299 1.511 -1.203
H -0.644 -1.642 -0.479
C -2.467 0.005 1.132
Si -2.999 1.474 0.096
N 0.645 -1.011 3.073
C 1.754 1.364 -0.656
H 0.845 -1.790 3.686
H 2.436 2.199 -0.726
C 0.026 -0.792 -0.515
H -2.622 -0.907 0.547
C 0.855 1.254 0.392
H -2.712 2.728 0.824
C 1.791 0.386 -1.649
H -1.409 -1.161 3.334
H -4.454 1.396 -0.155
H 0.837 2.017 1.159
H 3.541 -0.085 -4.337
C 2.762 -0.406 -3.653
H 1.334 -1.036 2.331
H 0.933 -1.473 -2.330
C -0.695 -1.134 2.509
H 3.021 -1.383 -3.240

Vibrational wavenumbers, cm⁻¹: 31, 39, 69, 95, 111, 133, 155, 173, 197, 254, 270, 282, 294, 364, 389, 422, 462, 494, 510, 546, 554, 635, 651, 706, 743, 761, 822, 825, 837, 859, 864, 945, 949, 963, 969, 970, 976, 1029, 1039, 1048, 1084, 1118, 1124, 1159, 1177, 1183, 1197, 1212, 1213, 1235, 1288, 1307, 1331, 1335, 1346, 1390, 1423, 1453, 1457, 1480, 1506, 1513, 1518, 1554, 1628, 1654, 1663, 2240, 2241, 2256, 2964, 3018, 3021, 3039, 3063, 3070, 3088, 3158, 3168, 3178, 3205, 3218, 3499, 3588
Zero-point energy: 6.819 eV
Entropy at 298.15 K (vibrations below 60 cm^-1 counted as 60): 503.6 J/(mol K)
Rotational constants (GHz): 0.990, 0.407, 0.336